Reaction enthalpies from bond strengths, calculated (isolated molecules, 298.15 K, bond dissociation enthalpies in kJ/mol, machine-learned potential, ±2 kJ/mol)

CN(C=O)CC1CC1 + OO → CN(C=O)CO + OC1CC1
Broken: C-C in CN(C=O)CC1CC1 384.7, O-O in OO 209.5
Formed: C-O in CN(C=O)CO 382.4, C-O in OC1CC1 429.6
ΔH = 594.2 - 812.0 = -217.8 kJ/mol